# Bond dissociation enthalpies, computed (gas phase, 298.15 K, ±3 kJ/mol)

## O=C(CCO)Nc1cccc(-c2ccccc2)c1

bond: radicals formed, bond dissociation enthalpy (kJ/mol)
C-C: O=[C]Nc1cccc(-c2ccccc2)c1 + [CH2]CO, 377.4
C-C: [CH2]C(=O)Nc1cccc(-c2ccccc2)c1 + [CH2]O, 357.1
C-O: [CH2]CC(=O)Nc1cccc(-c2ccccc2)c1 + [OH] (hydroxyl radical), 403.2
C-N: O=[C]CCO + [NH]c1cccc(-c2ccccc2)c1, 356.3
C-N: [NH]C(=O)CCO + [c]1cccc(-c2ccccc2)c1, 465.1
C-C: O=C(CCO)Nc1c[c]ccc1 + [c]1ccccc1 (phenyl radical), 494.5
C-H: O=C([CH]CO)Nc1cccc(-c2ccccc2)c1 + [H] (hydrogen atom), 399.9
C-H: O=C(C[CH]O)Nc1cccc(-c2ccccc2)c1 + [H] (hydrogen atom), 393.9
O-H: [O]CCC(=O)Nc1cccc(-c2ccccc2)c1 + [H] (hydrogen atom), 446.6
N-H: O=C(CCO)[N]c1cccc(-c2ccccc2)c1 + [H] (hydrogen atom), 403.1
C-H: O=C(CCO)Nc1[c]ccc(-c2ccccc2)c1 + [H] (hydrogen atom), 474.2
C-H: O=C(CCO)Nc1c[c]cc(-c2ccccc2)c1 + [H] (hydrogen atom), 471.9
C-H: O=C(CCO)Nc1cc[c]c(-c2ccccc2)c1 + [H] (hydrogen atom), 473.9
C-H: O=C(CCO)Nc1cccc(-c2[c]cccc2)c1 + [H] (hydrogen atom), 470.1
C-H: O=C(CCO)Nc1cccc(-c2c[c]ccc2)c1 + [H] (hydrogen atom), 471.0
C-H: O=C(CCO)Nc1cccc(-c2cc[c]cc2)c1 + [H] (hydrogen atom), 472.5
C-H: O=C(CCO)Nc1[c]c(-c2ccccc2)ccc1 + [H] (hydrogen atom), 471.5

## O=C(CCO)Nc1cccc(Br)c1

C-C: O=[C]Nc1cccc(Br)c1 + [CH2]CO, 378.3
C-C: [CH2]C(=O)Nc1cccc(Br)c1 + [CH2]O, 356.9
C-O: [CH2]CC(=O)Nc1cccc(Br)c1 + [OH] (hydroxyl radical), 404.9
C-N: O=[C]CCO + [NH]c1cccc(Br)c1, 356.4
C-N: [NH]C(=O)CCO + Brc1c[c]ccc1, 463.7
C-Br: O=C(CCO)Nc1c[c]ccc1 + [Br] (bromine atom), 342.6
C-H: O=C([CH]CO)Nc1cccc(Br)c1 + [H] (hydrogen atom), 400.5
C-H: O=C(C[CH]O)Nc1cccc(Br)c1 + [H] (hydrogen atom), 394.6
O-H: [O]CCC(=O)Nc1cccc(Br)c1 + [H] (hydrogen atom), 445.9
N-H: O=C(CCO)[N]c1cccc(Br)c1 + [H] (hydrogen atom), 407.3
C-H: O=C(CCO)Nc1[c]ccc(Br)c1 + [H] (hydrogen atom), 475.9
C-H: O=C(CCO)Nc1c[c]cc(Br)c1 + [H] (hydrogen atom), 472.0
C-H: O=C(CCO)Nc1cc[c]c(Br)c1 + [H] (hydrogen atom), 480.6
C-H: O=C(CCO)Nc1[c]c(Br)ccc1 + [H] (hydrogen atom), 478.4